**Electron affinities of radicals (computed, isolated molecules, 298.15 K, machine-learned potential, ±0.5 kcal/mol)**

{"radical": "[NH]C(=O)CCCCF", "anion": "[NH-]C(=O)CCCCF", "electron_affinity_kcal_per_mol": 69.6}
{"radical": "NC(=O)[CH]CCCF", "anion": "NC(=O)[CH-]CCCF", "electron_affinity_kcal_per_mol": 36.8}
{"radical": "[NH]C(=O)CCCS", "anion": "[NH-]C(=O)CCCS", "electron_affinity_kcal_per_mol": 73.2}
{"radical": "NC(=O)[CH]CCS", "anion": "NC(=O)[CH-]CCS", "electron_affinity_kcal_per_mol": 42.2}
{"radical": "NC(=O)CCC[S]", "anion": "NC(=O)CCC[S-]", "electron_affinity_kcal_per_mol": 60.7}
{"radical": "[NH]C(=O)CCC[N+](=O)[O-]", "anion": "[NH-]C(=O)CCC[N+](=O)[O-]", "electron_affinity_kcal_per_mol": 74.9}
{"radical": "NC(=O)[CH]CC[N+](=O)[O-]", "anion": "NC(=O)[CH-]CC[N+](=O)[O-]", "electron_affinity_kcal_per_mol": 47.4}
{"radical": "[NH]C(=O)CCCc1ccc(N)cc1", "anion": "[NH-]C(=O)CCCc1ccc(N)cc1", "electron_affinity_kcal_per_mol": 66.9}
{"radical": "NC(=O)[CH]CCc1ccc(N)cc1", "anion": "NC(=O)[CH-]CCc1ccc(N)cc1", "electron_affinity_kcal_per_mol": 35.7}
{"radical": "[NH]c1ccc(CCCC(N)=O)cc1", "anion": "[NH-]c1ccc(CCCC(N)=O)cc1", "electron_affinity_kcal_per_mol": 44.3}
{"radical": "NCC[CH]C(=O)O", "anion": "NCC[CH-]C(=O)O", "electron_affinity_kcal_per_mol": 41.7}
{"radical": "NCCCC([O])=O", "anion": "NCCCC(=O)[O-]", "electron_affinity_kcal_per_mol": 80.3}
{"radical": "NCC[CH]C=O", "anion": "NCC[CH-]C=O", "electron_affinity_kcal_per_mol": 45.0}
{"radical": "NCCC[CH]C(N)=O", "anion": "NCCC[CH-]C(N)=O", "electron_affinity_kcal_per_mol": 38.6}
{"radical": "[NH]C(=O)CCCCN", "anion": "[NH-]C(=O)CCCCN", "electron_affinity_kcal_per_mol": 71.0}
{"radical": "[NH]CCCCC1CC1", "anion": "[NH-]CCCCC1CC1", "electron_affinity_kcal_per_mol": 18.4}
{"radical": "[NH]CCCCC1CCC1", "anion": "[NH-]CCCCC1CCC1", "electron_affinity_kcal_per_mol": 18.2}
{"radical": "[NH]CCCCCCl", "anion": "[NH-]CCCCCCl", "electron_affinity_kcal_per_mol": 21.8}
{"radical": "[NH]CCCCCN", "anion": "[NH-]CCCCCN", "electron_affinity_kcal_per_mol": 18.3}
{"radical": "[NH]CCCCF", "anion": "[NH-]CCCCF", "electron_affinity_kcal_per_mol": 21.1}